Enthalpies of isomers, computed (gas phase, 298.15 K)

**C19H18N3P (±1 kcal/mol)**

| isomer | enthalpy above the lowest of these (kcal/mol) |
| --- | --- |
| CP(C)c1ccc(Cc2ccc3nn[nH]c3c2)c2ccccc12 | 0.0 |
| CP(C)c1ccccc1Cc1cn[nH]c1C#Cc1ccncc1 | 37.6 |

**C10H16O2 (±0.5 kcal/mol)**

| isomer | enthalpy above the lowest of these (kcal/mol) |
| --- | --- |
| CC[C@@H]1CC[C@@H](CC(C)=O)C1=O | 0.0 |
| O=C[C@@H]1OCC[C@@H]2CCCC[C@H]21 | 11.2 |
| CC(C)/C(O)=C/C(=O)CC1CC1 | 23.4 |

**C3H7NO3S (±0.4 kcal/mol)**

| isomer | enthalpy above the lowest of these (kcal/mol) |
| --- | --- |
| CNS(=O)(=O)CC=O | 0.0 |
| C[S@@](=O)CC(=O)NO | 24.7 |
| C/C(=N\O)S(C)(=O)=O | 28.9 |
| CS(=O)(=O)CCN=O | 43.5 |

**C12H14O2 (±0.2 kcal/mol)**

| isomer | enthalpy above the lowest of these (kcal/mol) |
| --- | --- |
| CC(=O)O[C@@H]1CC[C@H]1c1ccccc1 | 0.0 |
| CC(=O)O[C@@H]1CC[C@@H]1c1ccccc1 | 0.3 |

**C7H11NO4 (±0.2 kcal/mol)**

| isomer | enthalpy above the lowest of these (kcal/mol) |
| --- | --- |
| CO[C@@]1(C#N)CO[C@@H]1OCCO | 0.0 |
| CO[C@@]1(C#N)CO[C@H]1OCCO | 0.5 |

**C6H13NOS (±0.19 kcal/mol)**

| isomer | enthalpy above the lowest of these (kcal/mol) |
| --- | --- |
| OC[C@@H]1CCC[C@@H](S)N1 | 0.0 |
| OC[C@@H]1CCC[C@H](S)N1 | 4.4 |

**CH2BrNO2 (±0.2 kcal/mol)**

| isomer | enthalpy above the lowest of these (kcal/mol) |
| --- | --- |
| O=C(O)NBr | 0.0 |
| O=NOCBr | 59.3 |

**C8H11N (±0.19 kcal/mol)**

| isomer | enthalpy above the lowest of these (kcal/mol) |
| --- | --- |
| N#CC[C@@H]1[C@H]2CCC[C@@H]12 | 0.0 |
| N#CC[C@H]1[C@H]2CCC[C@@H]12 | 3.6 |